Tautomeric equilibria (computed, isolated molecules, 298.15 K, ±1.9 to 4 kJ/mol)

tautomer A	tautomer B	ΔH (A to B) (kJ/mol)	ΔG (A to B) (kJ/mol)
NC(=O)c1cc(O)c(Br)o1	N=C(O)c1cc(O)c(Br)o1	49.7	52.4
CC(C)(C)CC(=O)C(=O)O	CC(C)(C)C=C(O)C(=O)O	16.4	16.5
Cc1ccc(C(=O)OC2CCCC3(B(O)O)CCSCCC3C2)s1	C=C1C=CC(C(=O)OC2CCCC3(B(O)O)CCSCCC3C2)S1	98.7	100.4
Cc1ccc(C(=O)OC2CCCC3(B(O)O)CCSCCC3C2)s1	C=c1ccc(=C(O)OC2CCCC3(B(O)O)CCSCCC3C2)s1	159.6	161.2